# Reaction thermochemistry, computed (gas phase, 298.15 K, ±0.7 kcal/mol)

reaction	type	ΔH (kcal/mol)	ΔG (kcal/mol)
CCCOC(=O)C(O)C(=O)OC ⇌ CCCOC(=O)C(=O)C(=O)OC + [H][H]	loss of hydrogen from the alcohol	28.1	19.2
CCCOC(=O)C(O)C(C)=O + NO ⇌ CCCOC(=O)C(O)C(C)=NO + O	oxime formation	-10.0	-8.0
CCCOC(=O)C(O)C(N)=O + O ⇌ CCCO + NC(=O)C(O)C(=O)O	hydrolysis of the C(=O)-O bond	1.5	0.3